Geometry and vibrations of CN(CC1CC1)C(=O)CC1CC1, C10H17NO (computed, isolated molecules, Å, at the energy minimum)

29
C10H17NO
C -0.03 -1.53 -1.68
N 0.71 -0.47 -1.04
C 2.05 -0.79 -0.57
C 2.06 -1.76 0.58
C 3.13 -1.61 1.63
C 1.71 -1.24 1.94
C 0.12 0.68 -0.58
O 0.72 1.50 0.10
C -1.33 0.91 -0.98
C -1.90 2.13 -0.33
C -3.40 2.26 -0.23
C -2.56 2.00 1.00
H -0.51 -2.20 -0.96
H 0.67 -2.12 -2.28
H -0.79 -1.13 -2.35
H 2.51 0.15 -0.27
H 2.61 -1.19 -1.42
H 1.76 -2.77 0.35
H 3.84 -0.80 1.50
H 3.53 -2.51 2.07
H 1.16 -1.89 2.60
H 1.47 -0.19 2.01
H -1.38 0.99 -2.07
H -1.93 0.03 -0.71
H -1.34 3.04 -0.50
H -3.83 3.24 -0.34
H -4.00 1.45 -0.60
H -2.44 2.81 1.71
H -2.61 1.01 1.44

Harmonic vibrations (cm^-1): 34, 46, 65, 71, 108, 121, 152, 158, 253, 286, 319, 325, 376, 408, 437, 557, 588, 626, 777, 784, 800, 817, 821, 848, 862, 908, 915, 947, 969, 1005, 1015, 1028, 1050, 1054, 1073, 1085, 1119, 1133, 1138, 1144, 1156, 1187, 1199, 1206, 1226, 1233, 1267, 1276, 1311, 1347, 1368, 1422, 1434, 1451, 1467, 1474, 1476, 1478, 1489, 1508, 1519, 1522, 1535, 1718, 3018, 3022, 3039, 3065, 3096, 3126, 3140, 3143, 3145, 3147, 3149, 3156, 3192, 3227, 3231, 3241, 3244
Zero-point energy: 675 kJ/mol
Entropy at 298.15 K (vibrations below 60 cm^-1 counted as 60): 479.4 J/(mol K)
Rotational constants (GHz): 1.769, 0.482, 0.431